## Reaction enthalpies from bond strengths (computed, gas phase, 298.15 K, bond dissociation enthalpies in kJ/mol, from a machine-learned potential, ±3 kJ/mol)

CC(=O)Oc1cccc(C(=O)NCN(C)C)c1 + CCl (chloromethane) -> CN(C)C (trimethylamine) + CC(=O)Oc1cccc(C(=O)NCCl)c1
Broken: N-C in CC(=O)Oc1cccc(C(=O)NCN(C)C)c1 316.1, C-Cl in CCl (chloromethane) 349.7
Formed: N-C in CN(C)C (trimethylamine) 329.9, C-Cl in CC(=O)Oc1cccc(C(=O)NCCl)c1 324.4
ΔH = 665.8 - 654.3 = 11.5 kJ/mol

CC(=O)Oc1cccc(C(=O)NCN)c1 + ClCl (chlorine) -> NCl + CC(=O)Oc1cccc(C(=O)NCCl)c1
Broken: N-C in CC(=O)Oc1cccc(C(=O)NCN)c1 346.0, Cl-Cl in ClCl (chlorine) 242.0
Formed: N-Cl in NCl 256.4, C-Cl in CC(=O)Oc1cccc(C(=O)NCCl)c1 324.4
ΔH = 588.0 - 580.8 = 7.2 kJ/mol